# Calculated tautomeric equilibria (isolated molecules, 298.15 K, machine-learned potential, ±2 kJ/mol)

tautomer A	tautomer B	ΔH (A to B) (kJ/mol)	ΔG (A to B) (kJ/mol)	B at equilibrium (%)
CN(C)C(=O)CCC(=O)Br	CN(C)C(O)=CCC(=O)Br	97.0	101.4	<1
CN(C)C(=O)CCC(=O)Br	CN(C)C(O)=CC=C(O)Br	154.3	161.5	<1
CN(C)C(=O)CCC(=O)Br	CN(C)C(=O)CC=C(O)Br	67.5	69.6	<1
CN(C)C(=O)CCC(=O)CC#N	CN(C)C(=O)CC=C(O)CC#N	29.5	31.9	<1
CN(C)C(=O)CCC(=O)CC#N	CN(C)C(O)=CCC(O)=CC#N	117.4	124.1	<1
CN(C)C(=O)CCC(=O)CC#N	CN(C)C(O)=CC=C(O)CC#N	123.1	127.2	<1
CN(C)C(=O)CCC(=O)CC#N	CN(C)C(O)=CCC(=O)CC#N	101.1	105.4	<1
CN(C)C(=O)CCC(=O)CO	CN(C)C(O)=CCC(O)=CO	152.7	155.5	<1
CN(C)C(=O)CCC(=O)CO	CN(C)C(O)=CCC(=O)CO	94.7	99.7	<1
CN(C)C(=O)CCC(=O)CO	CN(C)C(=O)CC=C(O)CO	45.0	46.3	<1
CN(C)C(=O)CCC(=O)CO	CN(C)C(=O)CCC(O)=CO	30.5	32.7	<1
CN(C)C(=O)CCC(=O)S(C)(=O)=O	CN(C)C(O)=CCC(=O)S(C)(=O)=O	86.6	88.9	<1
CN(C)C(=O)CCC(=O)S(C)(=O)=O	CN(C)C(O)=CC=C(O)S(C)(=O)=O	97.1	99.6	<1
CN(C)C(=O)CCC(=O)S(C)(=O)=O	CN(C)C(=O)CC=C(O)S(C)(=O)=O	26.5	26.3	<1
COC(=O)C(=O)CCC(=O)CCO	COC(O)C(=O)C=CC(=O)CCO	98.6	98.1	<1
COC(=O)C(=O)CCC(=O)CCO	COC(=O)C(O)C=CC(O)=CCO	83.4	81.9	<1
COC(=O)C(=O)CCC(=O)CCO	COC(O)=C(O)C=CC(=O)CCO	108.2	107.2	<1
COC(=O)C(=O)CCC(=O)CCO	COC(=O)C(O)=CCC(O)=CCO	64.6	65.1	<1
COC(=O)C(=O)CCC(=O)Oc1ccccc1	COC(=O)C(O)=CC=C(O)Oc1ccccc1	78.8	82.8	<1
COC(=O)C(=O)CCC(=O)Oc1ccccc1	COC(O)=C(O)C=CC(=O)Oc1ccccc1	116.2	115.5	<1
COC(=O)C(=O)CCC(=O)Oc1ccccc1	COC(=O)C(=O)CC=C(O)Oc1ccccc1	93.3	96.0	<1
COC(=O)C(=O)CCC(=O)Oc1ccccc1	COC(=O)C(O)=CCC(=O)Oc1ccccc1	11.2	10.6	1
COC(=O)C(=O)CCC(=O)c1ccc(N)cc1	COC(O)=C(O)C=CC(=O)c1ccc(N)cc1	97.8	99.8	<1
COC(=O)C(=O)CCC(=O)c1ccc(N)cc1	COC(=O)C(=O)CC=C(O)c1ccc(N)cc1	42.2	43.8	<1
COC(=O)C(=O)CCC(=O)c1ccc(N)cc1	COC(=O)C(O)C=CC(O)=C1C=CC(=N)C=C1	144.0	142.7	<1
COC(=O)C(=O)CCC(=O)c1ccc(N)cc1	COC(O)C(=O)C=CC(O)=C1C=CC(=N)C=C1	186.4	188.3	<1
COC(=O)C(=O)CCC(=O)c1ccco1	COC(=O)C(=O)CC=C(O)c1ccco1	29.6	34.8	<1
COC(=O)C(=O)CCC(=O)c1ccco1	COC(=O)C(O)C=CC(=O)c1ccco1	31.7	33.8	<1
COC(=O)C(=O)CCC(=O)c1ccco1	COC(O)C(=O)C=CC(=O)c1ccco1	92.6	93.5	<1
COC(=O)C(=O)CCC(=O)c1ccco1	COC(=O)C(O)=CCC(=O)c1ccco1	5.0	7.2	5